## Proton affinities of CC(=O)c1cc(C2CC2)ccn1 (computed, isolated molecules, 298.15 K, ±2 kJ/mol)

ion formed: atom; proton affinity (kJ/mol)
CC(=O)c1cc(C2CC2)cc[nH+]1: N; 956.4
CC(=[OH+])c1cc(C2CC2)ccn1: O; 880.2